**Bond lengths and angles, calculated (gas phase, atoms numbered as in the SMILES, hydrogens last)**

C=Cc1ccnc(C(F)F)n1:

bond: length (Å)
- C1=C2: 1.335
- C2-C3: 1.467
- C3:C4: 1.396
- C4:C5: 1.383
- C5:N6: 1.337
- N6:C7: 1.331
- C7-C8: 1.510
- C8-F9: 1.354
- C8-F10: 1.354
- C7:N11: 1.325
- N11:C3: 1.339

angle: value (degrees)
- C1-C2-C3: 123.2
- C2-C3-C4: 120.9
- C2-C3-N11: 118.6
- C4-C3-N11: 120.5
- C3-C4-C5: 117.7
- C4-C5-N6: 122.3
- C5-N6-C7: 115.0
- N6-C7-C8: 115.4
- N6-C7-N11: 128.0
- C8-C7-N11: 116.5
- C7-C8-F9: 110.0
- C7-C8-F10: 110.0
- F9-C8-F10: 107.3
- C7-N11-C3: 116.5

C=Cc1ccnc(F)n1:

bond: length (Å)
- C1=C2: 1.335
- C2-C3: 1.466
- C3:C4: 1.393
- C4:C5: 1.385
- C5:N6: 1.335
- N6:C7: 1.320
- C7-F8: 1.322
- C7:N9: 1.312
- N9:C3: 1.343

angle: value (degrees)
- C1-C2-C3: 123.2
- C2-C3-C4: 121.1
- C2-C3-N9: 118.2
- C4-C3-N9: 120.7
- C3-C4-C5: 117.3
- C4-C5-N6: 122.6
- C5-N6-C7: 114.0
- N6-C7-F8: 114.9
- N6-C7-N9: 130.0
- F8-C7-N9: 115.1
- C7-N9-C3: 115.5

C=Cc1ccnc([Si](C)(C)C)n1:

bond: length (Å)
- C1=C2: 1.335
- C2-C3: 1.469
- C3:C4: 1.391
- C4:C5: 1.387
- C5:N6: 1.332
- N6:C7: 1.350
- C7-Si8: 1.895
- Si8-C9: 1.861
- Si8-C10: 1.865
- Si8-C11: 1.864
- C7:N12: 1.338
- N12:C3: 1.342

angle: value (degrees)
- C1-C2-C3: 123.3
- C2-C3-C4: 120.9
- C2-C3-N12: 118.4
- C4-C3-N12: 120.7
- C3-C4-C5: 117.3
- C4-C5-N6: 122.5
- C5-N6-C7: 116.4
- N6-C7-Si8: 116.1
- N6-C7-N12: 125.1
- Si8-C7-N12: 118.8
- C7-Si8-C9: 108.3
- C7-Si8-C10: 107.6
- C7-Si8-C11: 107.5
- C9-Si8-C10: 111.4

C=Cc1ccncn1:

bond: length (Å)
- C1=C2: 1.335
- C2-C3: 1.468
- C3:C4: 1.393
- C4:C5: 1.386
- C5:N6: 1.334
- N6:C7: 1.336
- C7:N8: 1.328
- N8:C3: 1.342

angle: value (degrees)
- C1-C2-C3: 123.4
- C2-C3-C4: 120.8
- C2-C3-N8: 118.6
- C4-C3-N8: 120.7
- C3-C4-C5: 117.5
- C4-C5-N6: 122.5
- C5-N6-C7: 115.2
- N6-C7-N8: 127.6
- C7-N8-C3: 116.6

C=Cc1nccc(-c2ccc([N+](=O)[O-])cc2)n1:

bond: length (Å)
- C1=C2: 1.334
- C2-C3: 1.469
- C3:N4: 1.341
- N4:C5: 1.328
- C5:C6: 1.388
- C6:C7: 1.391
- C7-C8: 1.481
- C8:C9: 1.397
- C9:C10: 1.387
- C10:C11: 1.385
- C11-N12: 1.469
- N12=O13: 1.222
- N12-O14: 1.222
- C11:C15: 1.386
- C15:C16: 1.386
- C7:N17: 1.338
- N17:C3: 1.337
- C16:C8: 1.397

angle: value (degrees)
- C1-C2-C3: 123.5
- C2-C3-N4: 118.3
- C2-C3-N17: 115.9
- N4-C3-N17: 125.8
- C3-N4-C5: 116.0
- N4-C5-C6: 122.9
- C5-C6-C7: 116.9
- C6-C7-C8: 122.4
- C6-C7-N17: 120.9
- C8-C7-N17: 116.7
- C7-C8-C9: 121.1
- C7-C8-C16: 119.5
- C9-C8-C16: 119.4
- C8-C9-C10: 120.7

C=Cc1nccc(Br)n1:

bond: length (Å)
- C1=C2: 1.334
- C2-C3: 1.467
- C3:N4: 1.335
- N4:C5: 1.336
- C5:C6: 1.383
- C6:C7: 1.391
- C7-Br8: 1.890
- C7:N9: 1.311
- N9:C3: 1.347

angle: value (degrees)
- C1-C2-C3: 123.4
- C2-C3-N4: 116.5
- C2-C3-N9: 118.0
- N4-C3-N9: 125.5
- C3-N4-C5: 116.4
- N4-C5-C6: 123.0
- C5-C6-C7: 115.1
- C6-C7-Br8: 119.1
- C6-C7-N9: 123.8
- Br8-C7-N9: 117.1
- C7-N9-C3: 116.3